# Calculated vibrations (isolated molecules, harmonic)

## Fc1cnnc(Cc2ccccc2)n1, C10H8FN3

Harmonic vibrations (cm^-1): 17, 27, 51, 167, 203, 232, 260, 362, 409, 446, 461, 476, 555, 568, 608, 628, 691, 711, 742, 780, 807, 857, 859, 912, 933, 939, 988, 1006, 1012, 1019, 1031, 1050, 1094, 1103, 1146, 1174, 1200, 1222, 1226, 1317, 1332, 1341, 1365, 1400, 1446, 1482, 1490, 1533, 1583, 1620, 1635, 1653, 3077, 3140, 3176, 3179, 3189, 3198, 3208, 3221
Zero-point energy: 103.7 kcal/mol
Entropy at 298.15 K (vibrations below 60 cm^-1 counted as 60): 435.4 J/(mol K)
Rotational constants (GHz): 1.406, 0.414, 0.368

## CS(=O)(=O)/C=C/C1CC1, C6H10O2S

Harmonic vibrations (cm^-1): 48, 100, 113, 140, 212, 264, 293, 305, 346, 411, 474, 517, 536, 757, 783, 790, 828, 838, 893, 916, 972, 976, 992, 1004, 1058, 1085, 1131, 1167, 1182, 1207, 1222, 1260, 1315, 1352, 1374, 1401, 1462, 1463, 1476, 1513, 1686, 3061, 3151, 3152, 3156, 3165, 3177, 3181, 3191, 3240, 3253
Zero-point energy: 96.6 kcal/mol
Entropy at 298.15 K (vibrations below 60 cm^-1 counted as 60): 407.6 J/(mol K)
Rotational constants (GHz): 3.600, 0.633, 0.625

## O=CCSSCO, C3H6O2S2

Harmonic vibrations (cm^-1): 50, 76, 116, 173, 210, 250, 260, 398, 514, 608, 616, 676, 688, 758, 922, 947, 997, 1107, 1213, 1228, 1292, 1329, 1408, 1417, 1446, 1474, 1784, 2946, 3036, 3044, 3086, 3118, 3722
Zero-point energy: 58.5 kcal/mol
Entropy at 298.15 K (vibrations below 60 cm^-1 counted as 60): 389.0 J/(mol K)
Rotational constants (GHz): 2.213, 1.613, 1.046